Interaction energies (computed, isolated molecules, molecules kept rigid in the shapes that they have in contact, zero with the same shapes far apart, ±0.004 eV):

**acetone (CC(C)=O) and naphthalene (c1ccc2ccccc2c1), C···C**

| distance (Å) | interaction energy (eV) |
| --- | --- |
| 2.86 | -0.107 |
| 3.06 | -0.204 |
| 3.26 | -0.226 |
| 3.46 | -0.214 |
| 3.66 | -0.189 |
| 3.96 | -0.147 |
| 4.26 | -0.111 |
| 4.76 | -0.068 |
| 5.26 | -0.043 |
| 6.26 | -0.019 |
| 7.26 | -0.010 |
| 9.26 | -0.003 |

**ClC1=NNCC1 and formaldehyde (C=O), H···O**

| distance (Å) | interaction energy (eV) |
| --- | --- |
| 1.70 | -0.086 |
| 1.90 | -0.232 |
| 2.10 | -0.264 |
| 2.30 | -0.247 |
| 2.50 | -0.215 |
| 2.80 | -0.164 |
| 3.10 | -0.122 |
| 3.60 | -0.076 |
| 4.10 | -0.050 |
| 5.10 | -0.024 |
| 6.10 | -0.013 |
| 8.10 | -0.006 |

**C/C(O)=C/[SiH3] and c1cnc[nH]1, O···H**

| distance (Å) | interaction energy (eV) |
| --- | --- |
| 1.60 | -0.068 |
| 1.80 | -0.208 |
| 2.00 | -0.238 |
| 2.20 | -0.222 |
| 2.40 | -0.192 |
| 2.70 | -0.145 |
| 3.00 | -0.107 |
| 3.50 | -0.065 |
| 4.00 | -0.041 |
| 5.00 | -0.018 |
| 6.00 | -0.009 |
| 8.00 | -0.004 |

**CO[C@@H](C)O and ethylene (C=C), H···C**

| distance (Å) | interaction energy (eV) |
| --- | --- |
| 2.15 | -0.070 |
| 2.35 | -0.140 |
| 2.55 | -0.156 |
| 2.75 | -0.147 |
| 2.95 | -0.128 |
| 3.25 | -0.097 |
| 3.55 | -0.071 |
| 4.05 | -0.041 |
| 4.55 | -0.024 |
| 5.55 | -0.009 |
| 6.55 | -0.004 |
| 8.55 | -0.001 |

**benzene (c1ccccc1) and dimethyl disulfide (CSSC), C···S**

| distance (Å) | interaction energy (eV) |
| --- | --- |
| 3.10 | -0.079 |
| 3.30 | -0.147 |
| 3.50 | -0.163 |
| 3.70 | -0.155 |
| 3.90 | -0.137 |
| 4.20 | -0.107 |
| 4.50 | -0.080 |
| 5.00 | -0.049 |
| 5.50 | -0.030 |
| 6.50 | -0.012 |
| 7.50 | -0.006 |
| 9.50 | -0.002 |

**ammonia (N) and methylphosphine (CP), N···P**

| distance (Å) | interaction energy (eV) |
| --- | --- |
| 3.06 | -0.060 |
| 3.26 | -0.104 |
| 3.46 | -0.114 |
| 3.66 | -0.108 |
| 3.86 | -0.096 |
| 4.16 | -0.075 |
| 4.46 | -0.056 |
| 4.96 | -0.035 |
| 5.46 | -0.022 |
| 6.46 | -0.010 |
| 7.46 | -0.005 |
| 9.46 | -0.002 |